Electron affinities of radicals, computed (isolated molecules, 298.15 K, ±1.9 kJ/mol)

radical: anion | electron affinity (kJ/mol)
[CH2]C(=O)CC(Cl)CC: [CH2-]C(=O)CC(Cl)CC | 212.9
CCC(Cl)CC[O]: CCC(Cl)CC[O-] | 213.1